## Reaction energies (computed, gas phase, 298.15 K, machine-learned potential, ±2 kJ/mol)

| reaction | type | heat of reaction (kJ/mol) | Gibbs energy of reaction (kJ/mol) | log10 K |
| --- | --- | --- | --- | --- |
| C=CC1C=CCC=C1 + 1,3-butadiene (C=CC=C) ⇌ C1=CC(C2CC=CCC2)C=CC1 | Diels-Alder reaction with 1,3-butadiene | -166.3 | -103.1 | 18.1 |
| C=CC1C=CCC=C1 + water (O) ⇌ C=CC1C=CCC(O)C1 | addition of water to the C=C bond | -38.5 | 9.8 | -1.7 |
| O=CC1NC1[N+](=O)[O-] + hydrogen ([H][H]) ⇌ O=[N+]([O-])C1NC1CO | hydrogenation of the C=O bond | -88.8 | -50.5 | 8.8 |
| O=CC1NC1[N+](=O)[O-] + chlorine (ClCl) ⇌ O=CC1NC1(Cl)[N+](=O)[O-] + hydrogen chloride (Cl) | chlorination of a saturated carbon | -89.6 | -85.6 | 15.0 |